# Calculated bonds broken and formed (isolated molecules, 298.15 K, bond dissociation enthalpies in kJ/mol, ±2 kJ/mol)

O=[N+]([O-])CCCS + chloromethane, CCl → methanethiol, CS + O=[N+]([O-])CCCCl; broken S-C in O=[N+]([O-])CCCS 316.0, C-Cl in chloromethane, CCl 349.7; formed S-C in methanethiol, CS 311.1, C-Cl in O=[N+]([O-])CCCCl 355.3; ΔH 665.7 - 666.4 = -0.7 kJ/mol